# Geometry, computed (isolated molecules, Å, at the energy minimum)

26
C8H14O4
H 3.266 -2.270 -0.551
H -0.130 -2.453 -1.006
H -0.472 1.781 1.566
H 0.613 -0.379 2.232
H -3.295 1.972 -0.813
C -0.094 -0.344 1.405
C 1.480 1.068 0.076
H -2.848 0.064 0.610
H -0.644 -1.286 1.413
O 2.331 1.373 0.861
C -2.439 1.963 -0.153
H 2.205 -1.487 -1.744
H 3.292 -0.505 -0.728
C -1.037 0.847 1.598
H -1.799 2.836 -0.152
C -0.728 -1.575 -1.245
O 1.054 1.894 -0.884
O 1.672 -1.347 0.263
O 0.030 -0.388 -1.065
H -1.628 -1.566 -0.631
C -2.181 0.920 0.634
C 0.761 -0.302 0.143
C 2.661 -1.394 -0.758
H 0.382 1.409 -1.389
H -1.442 0.769 2.610
H -1.012 -1.598 -2.292

Structure: C=CCCC(OC)(OC)C(=O)O

27
C8H13F3O3
H 2.421 -2.896 -0.604
H 0.518 1.619 -1.446
H -1.712 0.856 -1.622
O -0.963 -1.662 0.424
F 0.187 -1.869 2.333
C 0.001 -0.777 -0.250
H 0.557 4.377 1.616
C 0.053 0.598 0.391
H -0.148 2.703 1.922
H 1.311 -2.469 -1.929
H 0.470 0.486 1.391
H -2.475 -0.695 -1.188
H -1.923 -0.404 -2.851
F -1.718 -2.835 2.065
C -1.714 -0.219 -1.803
O -0.434 -0.786 -1.559
C 0.905 1.556 -0.425
C 1.416 -2.575 -0.852
C 0.987 2.939 0.148
H -0.961 0.978 0.502
O 1.251 -1.316 -0.199
H 1.561 3.648 -0.437
C -1.010 -1.756 1.757
F -1.618 -0.707 2.331
H 0.695 -3.300 -0.481
H 1.912 1.148 -0.521
C 0.433 3.356 1.286

Structure: C=CCCC(OC)(OC)OC(F)(F)F

31
C9H19O2P
H 1.350 -1.707 -1.404
H -0.156 -0.054 -2.288
C 1.948 -1.354 -0.566
H -0.712 -1.492 -0.305
C -2.171 -0.688 -2.510
P 1.688 0.445 -0.278
H 1.008 2.911 0.747
H -3.181 -0.601 -2.122
O -0.620 1.628 0.662
H -0.503 3.455 1.500
O 0.155 -0.239 1.811
C 0.149 2.599 1.346
H -0.714 -0.647 3.582
H -2.759 -1.970 -4.077
H 2.808 1.624 1.557
C -1.107 0.055 -1.765
C -0.023 0.354 0.542
H -1.673 0.430 2.544
H 0.493 2.225 2.311
H 2.541 -0.083 1.968
H 2.998 -1.499 -0.820
C -1.033 -0.451 2.562
H 3.816 0.385 0.818
C -0.998 -0.440 -0.323
C -1.953 -1.447 -3.583
H -1.982 -0.360 0.145
H 1.713 -1.939 0.323
H -1.339 1.122 -1.745
C 2.808 0.607 1.171
H -1.591 -1.313 2.193
H -0.959 -1.558 -3.996

Structure: C=CCCC(OC)(OC)P(C)C

29
C8H16O4S
C -2.345 -1.488 0.834
C 0.999 4.098 -0.321
H -1.290 -2.635 -1.781
H 1.888 -1.336 1.792
H -0.140 -1.562 -2.641
H 1.818 0.436 1.652
C 0.319 0.637 -0.542
H 0.020 0.540 -1.587
H 1.303 4.918 -0.954
O 0.315 -3.207 0.428
C 0.224 3.116 -0.778
H -3.330 -1.534 0.381
H 0.253 -3.287 -2.416
O 1.979 -1.816 -0.786
C -0.216 -0.572 0.207
H 1.345 4.106 0.705
H -1.315 1.890 0.050
O -1.571 -0.668 -0.052
C 1.316 -0.447 2.049
C -0.225 1.943 0.035
H 1.237 -0.363 3.127
C -0.248 -2.422 -1.987
H 0.108 2.062 1.067
H -2.408 -1.031 1.817
H 1.408 0.628 -0.523
O -0.026 -0.537 1.578
S 0.609 -2.121 -0.467
H -0.104 3.140 -1.812
H -1.922 -2.486 0.923

Structure: C=CCCC(OC)(OC)S(C)(=O)=O

25
C7H13NO4
C -0.237 0.576 -0.651
H 3.218 2.270 -0.433
C 0.680 1.427 0.226
O -1.630 -2.678 -0.848
C -0.756 -0.630 0.105
H 0.374 3.319 -0.862
O -1.574 -0.203 1.109
H 2.707 3.813 -1.311
H -2.728 -0.689 2.679
C 1.195 -1.927 -0.302
C 1.147 2.642 -0.513
N -1.682 -1.460 -0.894
C -2.105 -1.218 1.967
H 0.757 -2.380 -1.189
H 1.761 -2.679 0.237
C 2.423 2.923 -0.768
O 0.188 -1.484 0.602
H 1.542 0.846 0.559
O -2.428 -0.811 -1.606
H 0.286 0.247 -1.549
H 0.127 1.722 1.119
H 1.856 -1.108 -0.584
H -1.308 -1.747 2.480
H -2.713 -1.925 1.402
H -1.100 1.152 -0.975

Structure: C=CCCC(OC)(OC)[N+](=O)[O-]

33
C13H17ClO2
H 2.445 0.415 -2.129
C -1.394 0.990 -1.033
C 1.995 1.261 -1.607
H -0.818 1.917 -1.046
C 0.225 -0.504 1.078
H 2.754 2.012 -1.410
C 2.637 -1.654 -0.079
C -2.715 2.111 -2.840
C 0.293 0.501 2.036
H -0.371 -2.526 0.686
H -0.136 1.062 4.073
Cl -1.331 -1.225 5.249
C -0.331 -1.736 1.423
H -3.167 0.214 -2.091
C -0.736 -0.947 3.647
H 2.430 -1.831 0.978
H -0.090 -0.147 -2.331
C -0.187 0.285 3.325
O 1.486 0.873 -0.342
H 3.334 -0.821 -0.166
H 1.217 1.696 -2.237
C -0.480 -0.199 -1.314
H -1.041 -1.132 -1.243
H -2.075 2.983 -2.805
H 3.076 -2.546 -0.516
H 0.726 1.455 1.776
H -1.809 0.889 -0.026
C 0.701 -0.296 -0.350
H -3.528 2.118 -3.550
O 1.444 -1.406 -0.807
C -2.506 1.073 -2.031
H -1.237 -2.921 2.977
C -0.812 -1.966 2.705

Structure: C=CCCC(OC)(OC)c1ccc(Cl)cc1